Deprotonation enthalpies, calculated (gas phase, 298.15 K, machine-learned potential, ±1.8 kJ/mol):

Nc1nnc[nH]1

| ion formed | atom | deprotonation enthalpy (kJ/mol) |
| --- | --- | --- |
| Nc1nnc[n-]1 | N | 1418 |
| [NH-]c1nnc[nH]1 | N | 1493 |

[N-]=[N+]=CC(=O)CBr

| ion formed | atom | deprotonation enthalpy (kJ/mol) |
| --- | --- | --- |
| [N-]=[N+]=CC(=O)[CH-]Br | C | 1482 |